Computed acidities (gas phase, 298.15 K, machine-learned potential, ±2 kJ/mol)

FC(F)(F)c1cc(S)on1

| ion formed | atom | deprotonation enthalpy (kJ/mol) |
| --- | --- | --- |
| FC(F)(F)c1cc([S-])on1 | S | 1326.5 |

N#Cc1cc(C(=O)O)on1

| ion formed | atom | deprotonation enthalpy (kJ/mol) |
| --- | --- | --- |
| N#Cc1cc(C(=O)[O-])on1 | O | 1339.7 |